## Computed conformers (isolated molecules, atoms numbered as in the SMILES, hydrogens last, from a machine-learned potential, ±0.1 kcal/mol)

### CC(=O)O/N=C/[Si](C)(C)C

conformer,shape,ΔE (kcal/mol)
1,C1-C2-O4-N5 -1°; C2-O4-N5-C6 -179°; N5-C6-Si7-C8 120°,0.00
2,C1-C2-O4-N5 178°; C2-O4-N5-C6 174°; N5-C6-Si7-C8 114°,0.22
3,C1-C2-O4-N5 180°; C2-O4-N5-C6 180°; N5-C6-Si7-C8 60°,0.83

### CC(=O)O/N=C\[Si](C)(C)C

conformer,shape,ΔE (kcal/mol)
1,C1-C2-O4-N5 0°; C2-O4-N5-C6 180°; N5-C6-Si7-C8 -179°,0.00
2,C1-C2-O4-N5 -180°; C2-O4-N5-C6 -180°; N5-C6-Si7-C8 61°,1.25
3,C1-C2-O4-N5 178°; C2-O4-N5-C6 180°; N5-C6-Si7-C8 62°,1.29

### CC(=O)O/N=C/c1ccc(C(F)(F)F)cc1

conformer,shape,ΔE (kcal/mol)
1,C1-C2-O4-N5 -179°; C2-O4-N5-C6 -179°; N5-C6-C7-C8 0°; C9-C10-C11-F12 62°,0.00
2,C1-C2-O4-N5 0°; C2-O4-N5-C6 -180°; N5-C6-C7-C8 0°; C9-C10-C11-F12 151°,0.32

### CC(=O)O/N=C/c1ccc(C)cc1

conformer,shape,ΔE (kcal/mol)
1,C1-C2-O4-N5 0°; C2-O4-N5-C6 -180°; N5-C6-C7-C8 0°,0.00
2,C1-C2-O4-N5 180°; C2-O4-N5-C6 179°; N5-C6-C7-C8 -1°,0.06

### CC(=O)O/N=C\c1ccc(C)cc1

conformer,shape,ΔE (kcal/mol)
1,C1-C2-O4-N5 -1°; C2-O4-N5-C6 178°; N5-C6-C7-C8 1°,0.00
2,C1-C2-O4-N5 -180°; C2-O4-N5-C6 -177°; N5-C6-C7-C8 -2°,1.27
3,C1-C2-O4-N5 -174°; C2-O4-N5-C6 -172°; N5-C6-C7-C8 174°,1.36

### CC(=O)O/N=C/c1ccc(N)cc1

conformer,shape,ΔE (kcal/mol)
1,C1-C2-O4-N5 0°; C2-O4-N5-C6 180°; N5-C6-C7-C8 1°; C9-C10-N11-H20 -158°,0.00
2,C1-C2-O4-N5 180°; C2-O4-N5-C6 -180°; N5-C6-C7-C8 -1°; C9-C10-N11-H20 25°,0.12
3,C1-C2-O4-N5 175°; C2-O4-N5-C6 174°; N5-C6-C7-C8 -1°; C9-C10-N11-H20 -26°,0.19